**Conformers of CNc1cnnc(OC)c1 (calculated, gas phase, atoms numbered as in the SMILES, hydrogens last, machine-learned potential, ±0.1 kcal/mol)**

conformer,shape,relative energy (kcal/mol)
1,C1-N2-C3-C4 169°; N6-C7-O8-C9 0°,0.00
2,C1-N2-C3-C4 -16°; N6-C7-O8-C9 0°,1.28

19
CNc1cnnc(OC)c1 conformer 1, 0.00 kcal/mol
C -1.715 -2.109 -1.484
N -1.641 -0.677 -1.651
C -0.764 0.069 -0.914
C -0.538 1.430 -1.246
N 0.263 2.226 -0.582
N 0.930 1.766 0.495
C 0.751 0.507 0.843
O 1.411 0.032 1.913
C 2.262 0.958 2.589
C -0.079 -0.408 0.180
H -0.744 -2.593 -1.615
H -2.410 -2.512 -2.214
H -2.090 -2.354 -0.491
H -1.868 -0.312 -2.558
H -1.043 1.875 -2.095
H 1.692 1.808 2.955
H 2.691 0.398 3.413
H 3.041 1.321 1.923
H -0.150 -1.423 0.540

19
CNc1cnnc(OC)c1 conformer 2, 1.28 kcal/mol
C -0.982 2.981 1.295
N 0.114 2.143 0.855
C -0.088 0.856 0.435
C -1.290 0.161 0.713
N -1.508 -1.091 0.363
N -0.573 -1.783 -0.297
C 0.567 -1.175 -0.588
O 1.510 -1.859 -1.257
C 1.187 -3.207 -1.599
C 0.874 0.144 -0.252
H -0.593 3.973 1.502
H -1.413 2.594 2.216
H -1.775 3.063 0.547
H 0.884 2.617 0.419
H -2.105 0.636 1.239
H 2.058 -3.581 -2.126
H 0.306 -3.242 -2.235
H 0.996 -3.795 -0.705
H 1.832 0.564 -0.524